## Proton affinities (calculated, gas phase, 298.15 K, machine-learned potential, ±0.6 kcal/mol)

### NC1CCC(=O)C(C=O)C1

ion formed	atom	proton affinity (kcal/mol)
[NH3+]C1CCC(=O)C(C=O)C1	N	222.6

### C=CCC=C(c1ccc(C#N)cc1)C1CC1

ion formed	atom	proton affinity (kcal/mol)
C=CCC=C(c1ccc(C#[NH+])cc1)C1CC1	N	200.1